Distorted molecules: calculated positions (Å), relaxed positions (Å), forces (eV/Å, ±0.009) and work on the way back, half of force times distance (eV); atoms in the order of the SMILES, hydrogens last

## O=P(O)(O)O/C=C/c1ccc(C(F)(F)F)cc1

25
positions, relaxed positions, forces, work
O -2.819 3.576 -0.968 -2.801 3.610 -0.942 0.761 0.014 2.802 0.044
P -2.367 3.710 0.464 -2.326 3.774 0.423 1.982 3.306 -4.364 0.236
O -3.344 4.474 1.402 -3.346 4.372 1.459 -1.994 -1.364 0.493 0.086
O -1.029 4.698 0.674 -1.066 4.697 0.611 -1.669 -1.020 -0.885 0.059
O -1.886 2.418 1.128 -1.874 2.444 1.154 0.390 -1.244 1.243 0.002
C -1.150 1.462 0.407 -1.203 1.473 0.433 -3.608 3.330 -3.393 0.070
C -0.484 0.584 1.017 -0.487 0.555 1.079 3.132 -3.303 4.246 0.175
C 0.254 -0.548 0.440 0.234 -0.548 0.443 0.473 0.144 -1.914 -0.008
C 1.104 -1.316 1.192 1.078 -1.335 1.231 1.170 -2.023 1.049 0.024
C 1.830 -2.466 0.656 1.792 -2.393 0.685 -5.328 6.375 -2.964 0.291
C 1.607 -2.637 -0.704 1.664 -2.681 -0.667 4.982 -4.683 2.285 0.287
C 2.478 -3.781 -1.308 2.456 -3.795 -1.280 -3.144 -0.528 1.319 0.057
F 3.604 -3.441 -1.794 3.595 -3.348 -1.833 2.459 1.294 -0.743 0.064
F 1.830 -4.417 -2.278 1.775 -4.414 -2.252 -0.700 -0.224 -0.761 0.009
F 2.703 -4.711 -0.367 2.800 -4.723 -0.380 0.266 -0.143 0.389 0.011
C 0.826 -1.926 -1.481 0.825 -1.911 -1.469 -1.066 1.099 -1.939 -0.003
C 0.220 -0.860 -0.950 0.116 -0.858 -0.917 -4.049 3.276 0.088 0.215
H -4.246 4.056 1.302 -4.249 4.106 1.267 1.182 0.868 0.285 0.015
H -0.972 5.368 -0.036 -1.000 5.353 -0.088 -0.221 -0.673 0.564 -0.007
H -1.404 1.530 -0.677 -1.344 1.528 -0.638 0.565 -0.179 0.964 0.036
H -0.367 0.657 2.150 -0.424 0.632 2.157 -0.370 0.024 -1.625 0.005
H 1.182 -1.109 2.261 1.175 -1.113 2.285 0.058 -0.064 -0.225 -0.003
H 2.370 -2.997 1.258 2.437 -2.994 1.308 3.204 -3.176 2.965 0.177
H 0.699 -2.217 -2.489 0.720 -2.144 -2.518 -0.120 0.007 -0.881 0.012
H -0.550 -0.257 -1.583 -0.545 -0.284 -1.552 1.646 -1.109 1.000 0.035

Sum of the work: 1.889 eV. Energy above the relaxed shape: 1.852 eV

## N=C(CB(O)O)OCc1ccc([N+](=O)[O-])cc1

28
positions, relaxed positions, forces, work
N -2.731 -0.145 0.253 -2.670 -0.147 0.306 5.056 -1.376 3.659 0.253
C -2.020 -1.228 0.181 -2.020 -1.228 0.181 -1.403 1.209 -0.471 0.000
C -2.213 -2.344 -0.794 -2.213 -2.344 -0.794 0.113 -0.087 0.024 0.000
B -0.977 -2.573 -1.766 -0.977 -2.573 -1.766 -0.048 -0.021 -0.009 0.000
O -1.239 -3.054 -3.010 -1.239 -3.054 -3.010 0.006 0.009 0.005 0.000
O 0.308 -2.337 -1.398 0.308 -2.337 -1.398 0.025 0.010 0.027 0.000
O -0.957 -1.491 0.993 -0.957 -1.491 0.993 -0.427 0.413 -0.111 0.000
C -0.595 -0.464 1.935 -0.595 -0.464 1.935 0.012 0.072 0.019 0.000
C 0.308 0.550 1.293 0.308 0.550 1.293 -0.001 0.001 0.002 0.000
C 1.646 0.228 1.064 1.646 0.228 1.064 0.027 0.035 -0.018 0.000
C 2.499 1.131 0.442 2.499 1.131 0.442 -0.051 -0.001 0.011 0.000
C 1.985 2.362 0.067 1.985 2.362 0.067 0.003 -0.002 0.007 0.000
N 2.879 3.331 -0.583 2.879 3.331 -0.583 0.004 -0.005 -0.004 0.000
O 4.034 2.987 -0.785 4.034 2.987 -0.785 -0.011 0.008 0.003 0.000
O 2.412 4.421 -0.881 2.412 4.421 -0.881 0.004 -0.013 0.000 0.000
C 0.663 2.717 0.286 0.663 2.717 0.286 0.022 0.018 -0.009 0.000
C -0.176 1.797 0.900 -0.176 1.797 0.900 -0.066 -0.021 0.014 0.000
H -3.429 -0.123 -0.364 -3.429 -0.123 -0.364 -3.306 -0.180 -3.100 0.000
H -3.122 -2.183 -1.368 -3.122 -2.183 -1.368 0.003 0.006 0.005 0.000
H -2.344 -3.271 -0.229 -2.344 -3.271 -0.229 0.001 -0.026 -0.003 0.000
H -0.433 -3.191 -3.514 -0.433 -3.191 -3.514 0.002 -0.001 -0.005 0.000
H 0.355 -2.011 -0.494 0.355 -2.011 -0.494 0.008 -0.010 -0.035 0.000
H -1.497 -0.001 2.325 -1.497 -0.001 2.325 -0.027 0.001 -0.019 0.000
H -0.073 -0.997 2.726 -0.073 -0.997 2.726 -0.009 0.001 0.012 0.000
H 2.029 -0.734 1.378 2.029 -0.734 1.378 0.009 -0.023 0.006 0.000
H 3.534 0.902 0.254 3.534 0.902 0.254 0.027 -0.005 -0.003 0.000
H 0.312 3.688 -0.025 0.312 3.688 -0.025 -0.002 -0.005 0.002 0.000
H -1.219 2.031 1.059 -1.219 2.031 1.059 0.026 -0.008 -0.009 0.000

Sum of the work: 0.253 eV. Energy above the relaxed shape: 0.239 eV

## O=P(O)(O)c1ncccc1F

16
positions, relaxed positions, forces, work
O -0.550 2.507 1.619 -0.541 2.516 1.598 0.135 0.469 0.974 -0.008
P -0.561 2.024 0.265 -0.582 2.011 0.234 -1.449 -0.563 -2.817 0.063
O -1.937 2.012 -0.578 -1.947 2.016 -0.535 1.153 0.855 0.992 0.017
O 0.366 2.809 -0.779 0.383 2.788 -0.756 0.384 0.236 1.140 0.014
C -0.116 0.275 0.069 -0.135 0.261 0.080 -0.515 1.038 0.388 0.000
N -1.068 -0.513 -0.399 -1.094 -0.539 -0.408 -0.201 -1.664 -0.557 0.027
C -0.806 -1.851 -0.508 -0.854 -1.848 -0.500 -3.840 1.328 -0.989 0.090
C 0.333 -2.414 -0.109 0.351 -2.422 -0.116 2.581 -0.925 0.451 0.025
C 1.364 -1.594 0.351 1.357 -1.607 0.384 0.314 0.862 1.051 0.011
C 1.092 -0.199 0.481 1.090 -0.254 0.474 0.357 -3.946 -0.927 0.111
F 2.027 0.577 0.905 2.028 0.576 0.936 1.317 1.471 0.773 0.012
H -2.228 1.106 -0.700 -2.212 1.097 -0.718 -0.088 -0.592 -0.042 0.002
H 1.033 3.296 -0.258 0.996 3.334 -0.255 -0.347 -0.202 -0.499 0.002
H -1.655 -2.470 -0.918 -1.656 -2.453 -0.898 1.063 0.832 0.505 0.012
H 0.489 -3.485 -0.198 0.499 -3.486 -0.209 -0.054 0.221 0.052 -0.001
H 2.318 -2.028 0.729 2.316 -1.993 0.694 -0.811 0.578 -0.492 0.020

Sum of the work: 0.397 eV. Energy above the relaxed shape: 0.395 eV

## CC(=O)N/C=C\[C@H]1C[C@H]1O

21
positions, relaxed positions, forces, work
C -0.492 0.793 3.136 -0.509 0.635 3.091 -0.299 -5.987 1.237 0.448
C -0.430 -0.656 2.274 -0.496 -0.625 2.263 -4.503 -2.101 4.508 0.091
O -0.879 -1.795 2.750 -0.725 -1.722 2.731 2.699 4.484 -1.725 0.388
N -0.303 -0.397 0.997 -0.182 -0.435 0.941 2.466 0.200 -5.163 0.290
C 0.087 -1.354 -0.057 0.063 -1.512 0.092 -3.750 -4.505 35.715 3.062
C 0.188 -1.408 -1.120 0.237 -1.470 -1.237 4.215 0.118 -34.532 2.120
C 0.260 -0.227 -2.146 0.144 -0.342 -2.196 -0.872 -4.431 -2.647 0.372
C -0.711 0.799 -2.099 -0.743 0.869 -1.976 -2.770 4.789 4.131 0.466
C 0.730 1.232 -1.813 0.735 1.029 -1.959 -4.357 -3.513 -15.916 1.508
O 1.226 1.333 -0.731 1.317 1.320 -0.718 3.675 3.047 10.172 0.214
H 0.468 0.733 3.553 0.477 0.774 3.534 1.697 1.105 0.296 0.027
H -1.118 0.580 4.040 -1.230 0.520 3.894 -0.046 0.481 -1.280 0.082
H -0.755 1.544 2.489 -0.748 1.517 2.499 -0.408 1.887 -1.035 -0.032
H 0.116 0.457 0.656 0.116 0.480 0.636 -0.405 0.710 1.073 -0.003
H 0.223 -2.470 0.624 0.097 -2.458 0.612 -0.662 3.003 -1.905 0.071
H 0.349 -2.266 -1.896 0.449 -2.427 -1.692 -0.051 0.761 2.614 0.203
H 0.287 -0.752 -3.292 0.213 -0.663 -3.226 0.503 1.901 3.119 0.169
H -1.337 1.202 -1.158 -1.254 0.930 -1.027 1.136 -2.092 -1.563 0.229
H -1.276 1.188 -2.908 -1.295 1.255 -2.819 0.244 0.180 -1.047 -0.043
H 1.205 1.451 -2.925 1.207 1.521 -2.799 -0.227 0.753 3.193 0.227
H 2.011 0.835 -0.750 2.125 0.805 -0.645 1.712 -0.790 0.754 0.149

Sum of the work: 10.037 eV. Energy above the relaxed shape: 9.189 eV